**Geometry and vibrations, calculated (isolated molecules, Å, at the energy minimum)**

O=C1O[C@@H](C2CC2)C[C@@H]1C1CC1, C10H14O2

26
O=C1O[C@@H](C2CC2)C[C@@H]1C1CC1 C10H14O2
H 3.02 -2.96 0.22
H -2.53 -0.16 -1.44
H -3.52 2.10 -1.56
H 1.76 -1.55 1.85
C 2.66 -2.00 -0.12
H 2.35 -1.97 -1.16
C -0.79 1.06 1.29
H -2.47 -0.24 1.13
C 0.73 -0.38 0.33
C -0.61 -1.11 0.36
H 0.96 -0.02 -0.68
H -2.69 2.56 0.00
H -0.47 2.12 -1.02
C -1.33 1.69 -1.51
C 3.28 -0.76 0.45
H -0.64 -1.78 1.22
H -1.26 1.63 -2.59
C 1.89 -1.16 0.85
H 3.38 0.10 -0.19
C -1.61 0.03 0.53
C -2.67 1.97 -0.90
C -2.08 0.60 -0.80
O 0.53 0.79 1.16
H -0.77 -1.69 -0.54
O -1.19 2.00 1.92
H 4.07 -0.88 1.18

Vibrational wavenumbers, cm⁻¹: 57, 70, 89, 113, 156, 184, 245, 286, 346, 396, 412, 444, 537, 650, 690, 728, 778, 784, 806, 837, 841, 860, 898, 926, 934, 944, 969, 1001, 1043, 1055, 1059, 1069, 1078, 1089, 1099, 1122, 1134, 1142, 1197, 1202, 1207, 1215, 1226, 1234, 1247, 1282, 1321, 1337, 1352, 1371, 1402, 1459, 1476, 1478, 1496, 1520, 1523, 1835, 3032, 3057, 3090, 3120, 3140, 3146, 3151, 3153, 3156, 3167, 3229, 3234, 3248, 3248
Zero-point energy: 6.101 eV
Entropy at 298.15 K (vibrations below 60 cm^-1 counted as 60): 435.3 J/(mol K)
Rotational constants (GHz): 1.888, 0.590, 0.537

O=C1O[C@@H](C2CC2)C[C@H]1C1CC1, C10H14O2

26
O=C1O[C@@H](C2CC2)C[C@H]1C1CC1 C10H14O2
C 2.11 0.62 -1.11
H 2.11 0.43 -3.31
H -3.35 -1.86 1.23
H 0.65 0.55 1.15
H -3.20 0.61 1.67
C 2.35 1.97 -1.72
C -2.80 -1.54 2.10
H -1.94 -0.38 -0.17
H -2.70 0.28 3.39
C -1.51 -0.82 1.86
C 0.60 -1.39 -0.89
C 2.72 0.72 -2.47
H 2.77 0.33 -0.30
H -0.50 1.53 0.23
O 1.28 -2.20 -1.46
H 0.12 0.43 -1.85
O -0.40 -1.74 -0.05
H 3.14 2.58 -1.32
H -0.71 -0.99 2.57
C -1.06 -0.56 0.46
H 1.48 2.53 -2.07
H 3.77 0.48 -2.57
C -0.04 0.55 0.30
C -2.71 -0.06 2.36
C 0.70 0.13 -0.97
H -2.86 -2.20 2.95

Vibrational wavenumbers, cm⁻¹: 52, 62, 70, 102, 150, 180, 254, 267, 320, 368, 412, 450, 538, 599, 647, 716, 771, 781, 818, 838, 840, 865, 898, 930, 945, 953, 972, 1005, 1028, 1053, 1054, 1071, 1075, 1080, 1120, 1132, 1133, 1166, 1186, 1199, 1202, 1214, 1226, 1231, 1239, 1274, 1306, 1324, 1352, 1363, 1443, 1461, 1476, 1476, 1497, 1521, 1523, 1844, 3015, 3017, 3051, 3127, 3143, 3147, 3154, 3154, 3160, 3169, 3231, 3235, 3247, 3248
Zero-point energy: 6.086 eV
Entropy at 298.15 K (vibrations below 60 cm^-1 counted as 60): 442.1 J/(mol K)
Rotational constants (GHz): 2.145, 0.509, 0.428

O=C1O[C@@H](C2CC2)C[C@@H]1CO, C8H12O3

23
O=C1O[C@@H](C2CC2)C[C@@H]1CO C8H12O3
O -1.88 -2.81 0.65
C 1.36 2.27 -1.45
C -0.71 -0.69 0.87
H 2.22 2.87 -1.69
O -0.51 0.07 -1.35
C -1.41 -0.18 -0.38
H -0.19 2.20 0.12
H -2.45 -1.31 1.95
C -1.55 -1.76 1.54
C 1.57 1.05 -0.61
O -2.59 -0.02 -0.53
H 0.58 -2.18 0.01
H -0.99 -2.21 2.36
H 1.41 2.83 0.71
H -2.56 -2.48 0.06
H -0.60 0.16 1.55
H 2.58 0.87 -0.27
C 0.83 -0.23 -0.90
C 0.64 -1.13 0.32
H 1.45 -1.02 1.03
H 0.61 2.21 -2.22
C 0.88 2.25 -0.03
H 1.31 -0.75 -1.73

Vibrational wavenumbers, cm⁻¹: 67, 81, 96, 104, 187, 230, 265, 280, 404, 433, 490, 517, 560, 628, 717, 764, 776, 800, 812, 840, 899, 931, 954, 986, 1015, 1034, 1052, 1065, 1090, 1102, 1125, 1138, 1145, 1192, 1204, 1208, 1232, 1252, 1286, 1329, 1341, 1374, 1397, 1408, 1422, 1426, 1469, 1499, 1506, 1521, 1829, 3046, 3058, 3070, 3090, 3110, 3130, 3149, 3153, 3160, 3236, 3250, 3817
Zero-point energy: 5.316 eV
Entropy at 298.15 K (vibrations below 60 cm^-1 counted as 60): 419.2 J/(mol K)
Rotational constants (GHz): 2.355, 0.750, 0.678

O=C1O[C@@H](C2CC2)C[C@H]1CO, C8H12O3

23
O=C1O[C@@H](C2CC2)C[C@H]1CO C8H12O3
C 1.28 -0.82 0.84
C 2.50 -1.64 0.42
H -0.61 -1.77 0.24
H -2.62 2.28 0.26
H -0.92 0.92 -1.93
H 0.33 -1.06 -1.08
H -3.33 0.26 -1.98
C -1.45 0.88 -0.99
H 2.25 -2.70 0.43
H -1.24 0.41 1.07
H 2.77 -1.36 -0.61
O 3.58 -1.46 1.30
H -3.28 -0.09 -0.20
H 3.74 -0.51 1.35
C 1.57 0.66 0.78
C -2.90 0.49 -1.03
H 1.05 -1.06 1.89
C -2.51 1.92 -0.75
H -2.68 2.65 -1.52
O 0.47 1.33 0.38
C -0.63 0.41 0.16
O 2.61 1.22 1.01
C 0.04 -0.95 -0.03

Vibrational wavenumbers, cm⁻¹: 57, 69, 104, 146, 190, 213, 271, 317, 354, 409, 457, 534, 561, 628, 662, 725, 781, 794, 840, 873, 925, 941, 950, 1002, 1037, 1055, 1066, 1081, 1090, 1119, 1133, 1134, 1179, 1202, 1212, 1223, 1232, 1243, 1274, 1323, 1341, 1365, 1372, 1396, 1459, 1461, 1477, 1498, 1519, 1523, 1819, 2998, 3026, 3044, 3052, 3096, 3129, 3148, 3154, 3169, 3236, 3249, 3753
Zero-point energy: 5.312 eV
Entropy at 298.15 K (vibrations below 60 cm^-1 counted as 60): 420.2 J/(mol K)
Rotational constants (GHz): 2.940, 0.589, 0.512

O=C1O[C@@H](C2CC2)C[C@H]1[N+](=O)[O-], C7H9NO4

21
O=C1O[C@@H](C2CC2)C[C@H]1[N+](=O)[O-] C7H9NO4
H 0.27 -1.16 0.96
O -1.73 3.05 -0.17
H 0.22 1.61 -0.30
C 0.07 -0.50 0.12
C -1.34 1.14 1.07
C -2.14 0.17 0.20
H 2.64 -1.36 0.42
C 1.01 -0.81 -0.99
N -1.89 2.51 0.91
H -1.47 0.88 2.12
H 1.57 -2.55 -2.24
H 0.84 1.17 1.31
O -2.46 3.00 1.87
H 3.22 -0.91 -1.25
O -3.31 0.18 -0.00
H 1.00 -2.98 -0.57
C 1.42 -2.23 -1.22
H 0.91 -0.17 -1.86
C 2.40 -1.26 -0.63
O -1.29 -0.74 -0.31
C 0.07 0.97 0.57

Vibrational wavenumbers, cm⁻¹: 44, 53, 67, 102, 166, 184, 256, 305, 351, 397, 462, 530, 539, 646, 702, 714, 777, 797, 842, 847, 879, 934, 946, 984, 996, 1046, 1058, 1069, 1083, 1118, 1134, 1184, 1202, 1213, 1224, 1236, 1275, 1312, 1335, 1362, 1366, 1400, 1463, 1478, 1498, 1523, 1626, 1865, 3037, 3084, 3126, 3148, 3154, 3156, 3173, 3238, 3251
Zero-point energy: 4.461 eV
Entropy at 298.15 K (vibrations below 60 cm^-1 counted as 60): 433.8 J/(mol K)
Rotational constants (GHz): 2.144, 0.542, 0.477

O=C1O[C@@H](CO)C[C@@H]1Br, C5H7BrO3

16
O=C1O[C@@H](CO)C[C@@H]1Br C5H7BrO3
C 0.09 0.70 -0.27
C 1.13 1.46 0.53
C -1.62 -0.70 0.40
O -1.06 0.52 0.59
H 1.13 -1.13 0.09
O 1.54 0.74 1.68
H 2.02 1.59 -0.09
H 0.74 2.44 0.79
Br -1.80 -1.17 -2.36
C -0.84 -1.43 -0.68
H 1.00 -0.74 -1.64
H -0.82 -2.50 -0.50
C 0.49 -0.71 -0.68
O -2.57 -1.08 1.01
H -0.22 1.30 -1.13
H 0.78 0.70 2.27

Vibrational wavenumbers, cm⁻¹: 72, 83, 138, 162, 215, 284, 340, 390, 487, 564, 619, 658, 708, 758, 847, 894, 954, 972, 1022, 1056, 1083, 1133, 1188, 1208, 1233, 1244, 1267, 1323, 1370, 1384, 1418, 1426, 1487, 1503, 1857, 3043, 3063, 3068, 3109, 3145, 3175, 3829
Zero-point energy: 3.334 eV
Entropy at 298.15 K (vibrations below 60 cm^-1 counted as 60): 396.1 J/(mol K)
Rotational constants (GHz): 2.249, 0.676, 0.577